**Calculated bond dissociation enthalpy by substituent (gas phase, 298.15 K, ±0.5 kcal/mol)**

{"substituent": "aminomethyl", "molecule": "CN(C)c1ccccc1CN", "product": "CN(C)c1cc[c]cc1CN + [H]", "bond_dissociation_enthalpy_kcal_per_mol": 112.9}
{"substituent": "methoxy", "molecule": "COc1ccccc1N(C)C", "product": "COc1c[c]ccc1N(C)C + [H]", "bond_dissociation_enthalpy_kcal_per_mol": 113.1}
{"substituent": "acetyl", "molecule": "CC(=O)c1ccccc1N(C)C", "product": "CC(=O)c1c[c]ccc1N(C)C + [H]", "bond_dissociation_enthalpy_kcal_per_mol": 113.5}
{"substituent": "methylthio", "molecule": "CSc1ccccc1N(C)C", "product": "CSc1c[c]ccc1N(C)C + [H]", "bond_dissociation_enthalpy_kcal_per_mol": 112.9}
{"substituent": "carbamoyl", "molecule": "CN(C)c1ccccc1C(N)=O", "product": "CN(C)c1cc[c]cc1C(N)=O + [H]", "bond_dissociation_enthalpy_kcal_per_mol": 113.3}
{"substituent": "hydroxymethyl", "molecule": "CN(C)c1ccccc1CO", "product": "CN(C)c1cc[c]cc1CO + [H]", "bond_dissociation_enthalpy_kcal_per_mol": 113.1}
{"substituent": "vinyl", "molecule": "C=Cc1ccccc1N(C)C", "product": "C=Cc1c[c]ccc1N(C)C + [H]", "bond_dissociation_enthalpy_kcal_per_mol": 113.2}
{"substituent": "methyl", "molecule": "Cc1ccccc1N(C)C", "product": "Cc1c[c]ccc1N(C)C + [H]", "bond_dissociation_enthalpy_kcal_per_mol": 113.0}
{"substituent": "methylsulfonyl", "molecule": "CN(C)c1ccccc1S(C)(=O)=O", "product": "CN(C)c1cc[c]cc1S(C)(=O)=O + [H]", "bond_dissociation_enthalpy_kcal_per_mol": 113.6}
{"substituent": "phenyl", "molecule": "CN(C)c1ccccc1-c1ccccc1", "product": "CN(C)c1cc[c]cc1-c1ccccc1 + [H]", "bond_dissociation_enthalpy_kcal_per_mol": 113.3}
{"substituent": "dimethylamino", "molecule": "CN(C)c1ccccc1N(C)C", "product": "CN(C)c1c[c]ccc1N(C)C + [H]", "bond_dissociation_enthalpy_kcal_per_mol": 112.7}
{"substituent": "ethyl", "molecule": "CCc1ccccc1N(C)C", "product": "CCc1c[c]ccc1N(C)C + [H]", "bond_dissociation_enthalpy_kcal_per_mol": 112.9}

{"substituent": "H", "molecule": "CC(O)c1ccc(F)cc1", "product": "[CH3] + O[CH]c1ccc(F)cc1", "bond_dissociation_enthalpy_kcal_per_mol": 76.0}
{"substituent": "methylsulfonyl", "molecule": "CS(=O)(=O)CC(O)c1ccc(F)cc1", "product": "[CH2]S(C)(=O)=O + O[CH]c1ccc(F)cc1", "bond_dissociation_enthalpy_kcal_per_mol": 79.9}
{"substituent": "trimethylsilyl", "molecule": "C[Si](C)(C)CC(O)c1ccc(F)cc1", "product": "[CH2][Si](C)(C)C + O[CH]c1ccc(F)cc1", "bond_dissociation_enthalpy_kcal_per_mol": 73.9}
{"substituent": "phenyl", "molecule": "OC(Cc1ccccc1)c1ccc(F)cc1", "product": "O[CH]c1ccc(F)cc1 + [CH2]c1ccccc1", "bond_dissociation_enthalpy_kcal_per_mol": 64.8}
{"substituent": "acetyl", "molecule": "CC(=O)CC(O)c1ccc(F)cc1", "product": "[CH2]C(C)=O + O[CH]c1ccc(F)cc1", "bond_dissociation_enthalpy_kcal_per_mol": 72.1}
{"substituent": "carbamoyl", "molecule": "NC(=O)CC(O)c1ccc(F)cc1", "product": "[CH2]C(N)=O + O[CH]c1ccc(F)cc1", "bond_dissociation_enthalpy_kcal_per_mol": 75.3}

{"substituent": "benzyl", "molecule": "O=[N+]([O-])CS(=O)(=O)NCCc1ccccc1", "product": "O=[N+]([O-])CS(=O)(=O)N[CH]Cc1ccccc1 + [H]", "bond_dissociation_enthalpy_kcal_per_mol": 95.5}
{"substituent": "cyclopropyl", "molecule": "O=[N+]([O-])CS(=O)(=O)NCC1CC1", "product": "O=[N+]([O-])CS(=O)(=O)N[CH]C1CC1 + [H]", "bond_dissociation_enthalpy_kcal_per_mol": 94.3}
{"substituent": "acetoxy", "molecule": "CC(=O)OCNS(=O)(=O)C[N+](=O)[O-]", "product": "CC(=O)O[CH]NS(=O)(=O)C[N+](=O)[O-] + [H]", "bond_dissociation_enthalpy_kcal_per_mol": 99.7}
{"substituent": "chloro", "molecule": "O=[N+]([O-])CS(=O)(=O)NCCl", "product": "O=[N+]([O-])CS(=O)(=O)N[CH]Cl + [H]", "bond_dissociation_enthalpy_kcal_per_mol": 97.6}
{"substituent": "tert-butyl", "molecule": "CC(C)(C)CNS(=O)(=O)C[N+](=O)[O-]", "product": "CC(C)(C)[CH]NS(=O)(=O)C[N+](=O)[O-] + [H]", "bond_dissociation_enthalpy_kcal_per_mol": 95.8}
{"substituent": "methylsulfonyl", "molecule": "CS(=O)(=O)CNS(=O)(=O)C[N+](=O)[O-]", "product": "CS(=O)(=O)[CH]NS(=O)(=O)C[N+](=O)[O-] + [H]", "bond_dissociation_enthalpy_kcal_per_mol": 95.8}
{"substituent": "hydroxy", "molecule": "O=[N+]([O-])CS(=O)(=O)NCO", "product": "O=[N+]([O-])CS(=O)(=O)N[CH]O + [H]", "bond_dissociation_enthalpy_kcal_per_mol": 96.2}
{"substituent": "vinyl", "molecule": "C=CCNS(=O)(=O)C[N+](=O)[O-]", "product": "C=C[CH]NS(=O)(=O)C[N+](=O)[O-] + [H]", "bond_dissociation_enthalpy_kcal_per_mol": 81.7}
{"substituent": "dimethylamino", "molecule": "CN(C)CNS(=O)(=O)C[N+](=O)[O-]", "product": "CN(C)[CH]NS(=O)(=O)C[N+](=O)[O-] + [H]", "bond_dissociation_enthalpy_kcal_per_mol": 93.1}
{"substituent": "isopropyl", "molecule": "CC(C)CNS(=O)(=O)C[N+](=O)[O-]", "product": "CC(C)[CH]NS(=O)(=O)C[N+](=O)[O-] + [H]", "bond_dissociation_enthalpy_kcal_per_mol": 95.2}
{"substituent": "formyl", "molecule": "O=CCNS(=O)(=O)C[N+](=O)[O-]", "product": "O=C[CH]NS(=O)(=O)C[N+](=O)[O-] + [H]", "bond_dissociation_enthalpy_kcal_per_mol": 83.7}
{"substituent": "trifluoromethyl", "molecule": "O=[N+]([O-])CS(=O)(=O)NCC(F)(F)F", "product": "O=[N+]([O-])CS(=O)(=O)N[CH]C(F)(F)F + [H]", "bond_dissociation_enthalpy_kcal_per_mol": 97.6}